# Electron affinities of radicals, computed (isolated molecules, 298.15 K, machine-learned potential, ±0.4 kcal/mol)

radical	anion	electron affinity (kcal/mol)
CS(=O)[CH]S	CS(=O)[CH-]S	41.6
C[S]	C[S-]	42.3
C[Si](C)(C)C[S]	C[Si](C)(C)C[S-]	46.2
CC(C)(C)C[S]	CC(C)(C)C[S-]	47.2
CN(C)C[S]	CN(C)C[S-]	48.1
[CH2]S(=O)CS	[CH2-]S(=O)CS	48.3
C=C(C)C[S]	C=C(C)C[S-]	49.0
[CH2]S(=O)CP(C)(C)=O	[CH2-]S(=O)CP(C)(C)=O	50.9
CP(C)C[S]	CP(C)C[S-]	52.0
CSC[S]	CSC[S-]	53.3
CS(=O)[CH]P(C)(C)=O	CS(=O)[CH-]P(C)(C)=O	57.9
[CH2]S(=O)(=O)CP(C)(C)=O	[CH2-]S(=O)(=O)CP(C)(C)=O	60.4
CS(=O)C[S]	CS(=O)C[S-]	65.6
CP(C)(=O)[CH]S(C)(=O)=O	CP(C)(=O)[CH-]S(C)(=O)=O	70.9